Electron affinities of radicals, calculated (gas phase, 298.15 K, ±2 kJ/mol)

radical	anion	electron affinity (kJ/mol)
O=C([C]1CCOCC1)C1CCCSC1O	O=C([C-]1CCOCC1)C1CCCSC1O	234.1
O=C([C]1CCCSC1O)C1CCOCC1	O=C([C-]1CCCSC1O)C1CCOCC1	205.3
[O]C1SCCCC1C(=O)C1CCOCC1	O=C(C1CCOCC1)C1CCCSC1[O-]	284.1
[C]#Cc1cccc(NC(=O)CCl)c1	[C-]#Cc1cccc(NC(=O)CCl)c1	325.9
C#Cc1cccc([N]C(=O)CCl)c1	C#Cc1cccc([N-]C(=O)CCl)c1	302.7
C#Cc1cccc(NC(=O)[CH]Cl)c1	C#Cc1cccc(NC(=O)[CH-]Cl)c1	213.3
[NH]C(=O)c1c[nH]c2cc(C=O)ccc12	[NH-]C(=O)c1c[nH]c2cc(C=O)ccc12	304.7
NC(=O)C1=C[N]c2cc(C=O)ccc21	NC(=O)c1c[n-]c2cc(C=O)ccc12	333.2
[C]#Cc1cc(SC)oc1C	[C-]#Cc1cc(SC)oc1C	291.5
[O]CC=CC(=O)CO	O=C(C=CC[O-])CO	282.8
O=C([CH]O)C=CCO	O=C(C=CCO)[CH-]O	208.5
[O]CC(=O)C=CCO	O=C(C=CCO)C[O-]	238.0
[CH2]S(=O)(=O)c1c[nH]c(C(=O)OC)n1	[CH2-]S(=O)(=O)c1c[nH]c(C(=O)OC)n1	227.3
COC(=O)C1=NC(S(C)(=O)=O)=C[N]1	COC(=O)c1nc(S(C)(=O)=O)c[n-]1	388.2
CSc1cc([NH])n[nH]1	CSc1cc([NH-])n[nH]1	143.4
CSC1=CC(N)=N[N]1	CSc1cc(N)n[n-]1	224.6
COC(=O)[C]1CC(S)CO1	COC(=O)[C-]1CC(S)CO1	118.7
COC(=O)C1CC([S])CO1	COC(=O)C1CC([S-])CO1	242.0
CCCC(C)[CH]C(=O)O	CCCC(C)[CH-]C(=O)O	171.0
CCCC(C)CC([O])=O	CCCC(C)CC(=O)[O-]	328.9